## Conformers of C=C[C@H]1C[C@H]1CC(=O)N1C[C@H](O)[C@H]2CCCC[C@]21NO (calculated, isolated molecules, atoms numbered as in the SMILES, hydrogens last, machine-learned potential, ±0.4 kJ/mol)

conformer: shape | ΔE (kJ/mol)
- 1: C1-C2-C3-C4 152°; C4-C5-C6-C7 164°; C5-C6-C7-O8 35°; C6-C7-N9-C10 -172°; C10-C11-O12-H33 -57°; C11 on C13 axial; N19 on C18 axial; N9 on C18 equatorial | 0.00
- 2: C1-C2-C3-C4 152°; C4-C5-C6-C7 163°; C5-C6-C7-O8 40°; C6-C7-N9-C10 179°; C10-C11-O12-H33 -73°; hydrogen bond O12-H···O20 1.86 Å | 1.06
- 3: C1-C2-C3-C4 150°; C4-C5-C6-C7 -90°; C5-C6-C7-O8 -65°; C6-C7-N9-C10 5°; C10-C11-O12-H33 175°; C11 on C13 axial; N19 on C18 axial; N9 on C18 equatorial; hydrogen bond O20-H···O8 1.72 Å | 1.77
- 4: C1-C2-C3-C4 17°; C4-C5-C6-C7 -76°; C5-C6-C7-O8 -67°; C6-C7-N9-C10 9°; C10-C11-O12-H33 81°; C11 on C13 axial; N19 on C18 axial; N9 on C18 equatorial; hydrogen bond N19-H···O8 2.17 Å | 3.19
- 5: C1-C2-C3-C4 149°; C4-C5-C6-C7 -100°; C5-C6-C7-O8 -82°; C6-C7-N9-C10 -11°; C10-C11-O12-H33 78°; hydrogen bond N19-H···O8 2.12 Å | 10.02